**Reaction enthalpies from bond strengths (computed, isolated molecules, 298.15 K, bond dissociation enthalpies in kJ/mol, from a machine-learned potential, ±3 kJ/mol)**

COc1cccc(C=CCC(N)=O)c1 + C -> CC=Cc1cccc(OC)c1 + CC(N)=O
Broken: C-C in COc1cccc(C=CCC(N)=O)c1 410.2, C-H in C 438.0
Formed: C-C in CC=Cc1cccc(OC)c1 424.0, C-H in CC(N)=O 412.2
ΔH = 848.2 - 836.2 = 12.0 kJ/mol